One bond to hydrogen stretched or pressed, computed positions (Å) and forces (eV/Å, ±0.009). Atoms in the order of the SMILES, hydrogens last

| molecule | bond | relaxed length (Å) | length (Å) | force on H, away from its neighbour (eV/Å) | energy above the relaxed shape (eV) |
| --- | --- | --- | --- | --- | --- |
| CC#CCO[SiH2]S | Si6–H14 | 1.467 | 1.613 | -2.012 | 0.164 |

CC#CCO[SiH2]S:

C1: at (-0.945, 2.845, -0.567); force (-0.023, 0.011, -0.007)
C2: at (-0.034, 1.717, -0.413); force (-0.018, 0.018, -0.005)
C3: at (0.714, 0.779, -0.290); force (0.024, -0.026, 0.005)
C4: at (1.580, -0.390, -0.131); force (0.012, 0.026, 0.001)
O5: at (0.950, -1.599, -0.537); force (-0.045, -0.068, -0.014)
Si6: at (-0.498, -2.103, 0.029); force (-0.171, -1.753, -0.659)
S7: at (-0.588, -2.109, 2.155); force (-0.005, -0.008, -0.052)
H8: at (-1.924, 2.497, -0.892); force (0.010, 0.008, 0.006)
H9: at (-0.571, 3.546, -1.311); force (0.003, -0.006, 0.001)
H10: at (-1.067, 3.376, 0.375); force (0.003, -0.006, -0.001)
H11: at (1.888, -0.473, 0.913); force (0.003, -0.003, 0.006)
H12: at (2.473, -0.282, -0.743); force (-0.014, -0.005, 0.006)
H13: at (-1.607, -1.222, -0.367); force (0.004, -0.041, -0.022)
H14: at (-0.661, -3.593, -0.567); force (0.207, 1.863, 0.730)
H15: at (0.277, -3.123, 2.291); force (0.009, -0.009, 0.005)